**Geometry, calculated (isolated molecules, Å, at the energy minimum)**

28
C9H14F3NO
C 0.7957 -0.2244 1.8493
H -2.0150 -0.1272 1.6397
H -2.9624 0.7626 0.4562
C -0.9055 1.2980 0.4711
C 1.1176 -0.4700 0.4119
F -1.3787 -2.9514 -0.8248
N -1.9233 -0.8066 -0.3847
H 2.4872 -0.4730 -1.9358
H 0.4456 -1.2966 -1.4561
F 0.0107 2.8599 -1.0415
H -0.0263 -0.7663 2.2918
F -2.1295 2.4481 -1.1813
C -1.0045 -1.8675 -0.0498
H -0.7337 1.1330 -1.7045
H -1.1043 -2.1948 0.9935
H -1.1573 2.1264 1.1402
H 3.8708 0.2996 -1.1457
C 2.7929 0.1748 -1.1118
C 0.4943 0.8398 0.8141
H 1.2129 1.6481 0.8102
O 2.4918 -0.3990 0.1481
H 1.6360 -0.0487 2.5028
C 0.4315 -1.5479 -0.3943
C -0.9224 1.8718 -0.9295
H 2.3111 1.1493 -1.2249
H -2.8340 -1.2327 -0.4984
C -2.0119 0.2576 0.6120
H 1.0108 -2.4629 -0.2579

Structure: CO[C@]12C[C@H](F)NC[C@H](C(F)F)[C@H]1C2

28
C9H14F3NO
C 1.6366 0.4780 -1.2967
H -0.8443 -1.1053 -1.1974
H 2.5915 -1.0604 -0.1536
H 1.3061 -1.3734 2.8501
C 1.6022 -0.8737 -0.5720
H -2.6956 0.3732 -1.8681
F -3.4227 1.8024 -0.6929
H 2.6162 -0.4809 2.0388
H -0.5098 -2.8896 0.3618
F -3.6887 -0.3300 -0.2958
H 0.5148 1.7402 -2.3496
C 1.6098 -0.4007 2.4541
O 0.6871 0.0612 1.4878
H 1.3994 -1.6493 -1.3111
H 1.6179 0.3312 3.2562
H 0.0791 1.9703 0.2430
H -0.8964 -1.8366 1.8056
C -0.5448 -1.8968 0.7860
N 0.3662 1.0387 -1.6416
H -1.7589 0.8098 1.0018
H 2.1991 0.3775 -2.2246
C 0.4988 -0.8597 0.4444
C -1.5282 0.5635 -0.0339
C -0.5120 1.5950 -0.5885
H -1.0417 2.4387 -1.0279
C -0.8557 -0.7731 -0.1677
C -2.8200 0.5845 -0.8048
F 2.3941 1.3652 -0.5032

Structure: CO[C@]12C[C@H](F)NC[C@@H](C(F)F)[C@@H]1C2

28
C9H13N5O
H 1.4341 0.4647 0.5192
C 0.2475 -0.4197 2.0462
O 1.1660 -0.2258 3.0681
N 0.3846 1.9897 -3.8486
H 2.6278 -1.5382 2.3855
N -0.1975 0.6402 -1.4249
H -1.1097 -1.5355 3.3588
N 0.4902 2.3386 -5.1371
C -0.5203 -0.0824 -0.2100
C 0.7403 -0.3729 0.6161
C -0.9935 -1.2174 2.3334
H -1.1252 1.8121 0.6123
C -1.0697 0.2815 2.1086
H 1.4041 -2.2476 3.4642
H 0.7441 2.5621 -3.1041
C -0.2528 0.8145 -3.7710
H -1.0282 -1.0223 -0.4530
H -1.3930 -1.8954 1.5920
C 1.9995 -1.3544 3.2600
H 1.2420 -1.2814 0.2818
C -0.5523 0.1178 -2.5277
H -1.0765 -0.8345 -2.6197
H 2.6337 -1.1376 4.1142
N -0.5479 0.4214 -4.9911
H -2.4636 0.6692 0.4588
H -1.3033 0.8972 2.9636
N -0.0715 1.3924 -5.8144
C -1.4091 0.7637 0.7187

Structure: CO[C@]12C[C@H](/N=C/c3nnn[nH]3)C[C@H]1C2

28
C9H13N5O
C 1.8205 1.5577 -0.5976
H 0.3865 1.9621 1.1053
H -2.4946 -1.5957 -2.4695
H 2.1526 2.2437 1.4740
C -0.2200 0.3312 -0.9432
H -4.6900 -1.7705 -1.1324
H 1.1254 0.9053 -2.5183
N -4.6143 -1.1687 0.8146
H -0.9332 0.8392 -0.2945
C 2.9318 -0.6971 2.0621
N -4.1201 -1.3570 -0.4151
C 0.7179 1.3484 -1.6084
C -2.8517 -0.9060 -0.4599
C 1.4170 1.7543 0.8529
H 0.1920 2.2636 -1.8817
H 1.1374 -1.3359 -0.6860
C 0.7007 -0.5430 -0.0741
N -3.6660 -0.6232 1.4992
N -2.5543 -0.4461 0.7415
C -2.0403 -0.9957 -1.6831
O 3.0164 -0.1505 0.7590
H 2.6014 0.0576 2.7800
C 1.8098 0.3974 0.3426
H 3.9274 -1.0401 2.3272
H 2.2406 -1.5424 2.0957
H 0.1502 -0.9892 0.7534
H 2.7648 1.9788 -0.9077
N -0.9080 -0.4781 -1.9357

Structure: CO[C@]12C[C@H](/N=C\c3nnn[nH]3)C[C@H]1C2

52
C15H28N4O4S
H 4.0601 1.7067 -0.1034
H -1.8870 -2.0306 2.8129
H -1.7397 1.4894 2.6502
C 0.8010 1.6309 -0.6565
H -0.3861 -3.6885 -0.1645
N 4.9821 1.8097 -1.9444
H -1.7549 -4.3320 0.7275
C -2.8277 -2.3242 -0.4872
H 2.1434 0.3138 0.3516
H -2.0752 -1.0254 -2.5918
H 0.3547 1.7351 -1.6434
O 5.6017 0.5170 -1.7953
H 6.4774 0.7420 -1.4757
O -1.0024 2.8443 0.4011
N 1.2093 -0.8275 -1.1224
H -3.2082 -2.9187 2.0578
S -1.1548 -0.0996 -2.3176
C 1.7684 0.4568 -0.6691
H 1.0974 -1.6006 0.6805
O -0.7578 -0.1014 3.3543
H 1.3811 2.5408 -0.4823
H -3.3780 -1.4075 -0.6776
C -1.5565 3.2298 -0.8510
O 0.3855 -1.2955 1.2600
H -3.5479 -3.0838 -0.1829
H 3.4520 -0.1239 -1.5878
N -3.7011 0.9437 0.2416
C -2.5529 -2.0526 1.9574
H 1.5049 -0.9619 -2.0822
H -2.0293 2.3976 -1.3668
H -0.3319 -2.1085 -1.4029
H -2.3110 3.9758 -0.6204
H -0.7963 3.6776 -1.4938
H 4.7077 1.8191 -2.9225
C -0.7391 -1.0225 0.4115
C 3.7715 1.7897 -1.1576
H -2.3794 -2.6788 -1.4168
C -0.9300 0.8335 2.3428
C -0.2156 -1.0849 -1.0601
H -3.1798 -1.1640 1.9903
C -1.0276 -3.5206 0.7025
N 2.8784 0.7156 -1.5815
C -0.2398 1.6535 0.4566
C 0.2916 1.6278 1.8924
C -2.5935 0.6815 0.4531
H 1.1879 1.0219 1.9946
H 0.4372 2.6113 2.3317
H -0.0711 -0.7044 3.0495
H -0.4139 -3.5850 1.5969
H 3.2943 2.7562 -1.3128
C -1.7896 -2.1883 0.6370
C -1.2096 0.4094 0.8165

Structure: CO[C@]12C[C@H](NCNO)N[C@H](S)[C@](O)(C(C)(C)C)[C@@]1(C#N)[C@@H](O)C2

52
C15H28N4O4S
H 3.6420 0.9543 -0.2815
C -0.1630 2.1151 -0.3200
C 0.4223 -2.2912 -0.6360
H 1.2076 -3.3554 -2.3186
H 1.5716 -1.6413 -2.3900
C -1.1607 0.4560 1.3380
C 0.9031 -1.1790 0.3757
H 0.8095 1.6475 -2.6030
H -0.0172 -4.3888 -0.5798
H -1.7488 -1.9542 -0.7590
O -2.0426 -2.3021 1.8007
O 0.9807 2.3383 -3.2737
C -0.6669 1.8710 1.1191
H -1.4535 2.5946 1.3363
C -0.0698 -0.6826 1.5256
N 0.7346 3.2302 -0.2995
C -1.1578 -1.4238 2.4278
H -2.4567 -1.8135 1.0821
C 1.4960 -2.4951 -1.7143
C 0.8406 -0.1411 2.5570
O -2.0397 0.0497 0.2832
H 1.6599 0.7841 0.6536
H -1.0506 -2.9512 -2.0205
H -0.7373 -1.9489 3.2796
C 1.0413 3.9454 -1.5311
H -0.4524 -3.5660 0.9121
S 3.0174 0.0929 -1.0929
H -1.0026 2.4007 -0.9568
H 1.6258 4.8190 -1.2414
C 1.3851 0.1899 -0.2169
H -0.4059 0.2792 -1.1576
H -3.7661 0.8961 1.0980
H -2.9868 1.8501 -0.1799
C 0.2949 -3.6182 0.1262
H 0.1296 2.0794 1.8343
N 1.4805 0.3372 3.3942
H 1.2460 -3.9142 0.5583
H -2.8613 -0.0167 2.7322
N 1.7749 3.3129 -2.6088
C -3.2153 0.8395 0.1583
H 2.5879 2.8208 -2.2460
C -0.8869 -2.0680 -1.4025
H 1.5491 3.0693 0.2767
H -1.3559 0.4818 3.5409
N 0.3744 0.8927 -0.9711
H -3.8317 0.3472 -0.5885
H 0.1013 4.2870 -1.9629
H -0.8469 -1.2227 -2.0896
C -1.7757 -0.0235 2.6762
O 2.0013 -1.7314 1.0847
H 2.7969 -1.5478 0.5668
H 2.4777 -2.7052 -1.2957

Structure: CO[C@]12C[C@@H](NCNO)N[C@H](S)[C@](O)(C(C)(C)C)[C@]1(C#N)[C@H](O)C2